Calculated isomers (gas phase, 298.15 K, from a machine-learned potential, ±0.3 kcal/mol):

**C10H16BrN7O5**

isomer: enthalpy above the lowest of these (kcal/mol)
Cc1c[nH]c(N[C@H](N)/N=N/[C@H]2[C@@H](Br)[C@@H](C(=O)O)O[C@@]2(O)NO)n1: 7.0
Cc1c[nH]c(N[C@H](N)/N=N/[C@@H]2[C@@H](Br)[C@@H](C(=O)O)O[C@]2(O)NO)n1: 6.8
Cc1c[nH]c(N[C@H](N)/N=N/[C@H]2[C@H](Br)[C@@H](C(=O)O)O[C@]2(O)NO)n1: 4.2
Cc1c[nH]c(N[C@H](N)/N=N/[C@@H]2[C@@H](Br)[C@H](C(=O)O)O[C@@]2(O)NO)n1: 0.0

**C7H11NO**

O/N=C\[C@@]12CC[C@H]1CC2: 45.2
O/N=C\[C@@]12CC[C@@H]1CC2: 0.8
O/N=C/[C@@]12CC[C@@H]1CC2: 0.0